## Calculated conformers (isolated molecules, atoms numbered as in the SMILES, hydrogens last, ±0.1 kcal/mol)

### C=CC/N=C\C=C/[C@H]1CO1

conformer: shape | energy above the lowest (kcal/mol)
1: C1-C2-C3-N4 -9°; C2-C3-N4-C5 87°; N4-C5-C6-C7 175°; C6-C7-C8-C9 148° | 0.00
2: C1-C2-C3-N4 1°; C2-C3-N4-C5 172°; N4-C5-C6-C7 -173°; C6-C7-C8-C9 145° | 0.29

### C=C/C=C/[C@H]1C[C@H]1C(F)F

1: C1-C2-C3-C4 180°; C3-C4-C5-C6 24°; C6-C7-C8-F9 -86° | 0.00
2: C1-C2-C3-C4 180°; C3-C4-C5-C6 150°; C6-C7-C8-F9 20° | 0.27
3: C1-C2-C3-C4 180°; C3-C4-C5-C6 146°; C6-C7-C8-F9 143° | 0.68
4: C1-C2-C3-C4 -179°; C3-C4-C5-C6 -118°; C6-C7-C8-F9 -82° | 1.20
5: C1-C2-C3-C4 180°; C3-C4-C5-C6 19°; C6-C7-C8-F9 17° | 2.17

### C=C/C=C/[C@H]1C[C@@H]1C(F)F

1: C1-C2-C3-C4 -179°; C3-C4-C5-C6 22°; C6-C7-C8-F9 88° | 0.00
2: C1-C2-C3-C4 -180°; C3-C4-C5-C6 -91°; C6-C7-C8-F9 83° | 0.11
3: C1-C2-C3-C4 179°; C3-C4-C5-C6 -27°; C6-C7-C8-F9 -35° | 0.49
4: C1-C2-C3-C4 33°; C3-C4-C5-C6 -30°; C6-C7-C8-F9 -35° | 3.59
5: C1-C2-C3-C4 -33°; C3-C4-C5-C6 -41°; C6-C7-C8-F9 87° | 3.83

### C#Cc1nnn([Si](C)(C)C)n1

conformer: shape; energy above the lowest (kcal/mol)
1: N5-N6-Si7-C8 -121°; 0.00
2: N5-N6-Si7-C8 180°; 0.33

### CSC[C@H](C#N)OC(C)=O

conformer: shape | energy above the lowest (kcal/mol)
1: C1-S2-C3-C4 69°; S2-C3-C4-C5 178°; C3-C4-O7-C8 -106°; C4-O7-C8-C9 173° | 0.00
2: C1-S2-C3-C4 92°; S2-C3-C4-C5 -64°; C3-C4-O7-C8 -85°; C4-O7-C8-C9 -180° | 1.00
3: C1-S2-C3-C4 -89°; S2-C3-C4-C5 -175°; C3-C4-O7-C8 -159°; C4-O7-C8-C9 180° | 1.46
4: C1-S2-C3-C4 -77°; S2-C3-C4-C5 74°; C3-C4-O7-C8 -77°; C4-O7-C8-C9 178° | 2.06

### O=C(O)[C@H](c1ccccc1)C1CC1

1: O1-C2-O3-H14 -1°; O1-C2-C4-C5 86°; C2-C4-C5-C6 -56°; C2-C4-C11-C12 -157° | 0.00
2: O1-C2-O3-H14 -2°; O1-C2-C4-C5 99°; C2-C4-C5-C6 139°; C2-C4-C11-C12 91° | 0.98